# Calculated reaction enthalpies from bond strengths (isolated molecules, 298.15 K, bond dissociation enthalpies in kcal/mol, ±0.5 kcal/mol)

NCCOC(=O)C(O)Cl + OO → O=C(OCO)C(O)Cl + NCO: ΔH -58.6 kcal/mol
  broken: C-C in NCCOC(=O)C(O)Cl 84.6, O-O in OO 50.1
  formed: C-O in O=C(OCO)C(O)Cl 100.9, C-O in NCO 92.4